Conformers (calculated, gas phase, atoms numbered as in the SMILES, hydrogens last, ±0.1 kcal/mol)

**O=N[C@H](CBr)c1ccc(F)cc1**

| conformer | shape | ΔE (kcal/mol) |
| --- | --- | --- |
| 1 | O1-N2-C3-C4 -131°; N2-C3-C4-Br5 66°; N2-C3-C6-C7 -121° | 0.00 |
| 2 | O1-N2-C3-C4 14°; N2-C3-C4-Br5 170°; N2-C3-C6-C7 -119° | 0.38 |
| 3 | O1-N2-C3-C4 20°; N2-C3-C4-Br5 69°; N2-C3-C6-C7 -118° | 0.42 |
| 4 | O1-N2-C3-C4 -71°; N2-C3-C4-Br5 -62°; N2-C3-C6-C7 33° | 2.03 |
| 5 | O1-N2-C3-C4 -108°; N2-C3-C4-Br5 -60°; N2-C3-C6-C7 -46° | 3.54 |

**C=Cc1ccc2nc(CC)[nH]c2c1**

| conformer | shape | ΔE (kcal/mol) |
| --- | --- | --- |
| 1 | C1-C2-C3-C4 -167°; N7-C8-C9-C10 -14° | 0.00 |
| 2 | C1-C2-C3-C4 0°; N7-C8-C9-C10 73° | 0.10 |
| 3 | C1-C2-C3-C4 -173°; N7-C8-C9-C10 95° | 0.20 |

**CC(=O)NCOC(=O)[C@H](N)C(C)C**

| conformer | shape | ΔE (kcal/mol) |
| --- | --- | --- |
| 1 | C1-C2-N4-C5 175°; C2-N4-C5-O6 -93°; N4-C5-O6-C7 -69°; C5-O6-C7-O8 2°; O6-C7-C9-N10 -166° | 0.00 |
| 2 | C1-C2-N4-C5 176°; C2-N4-C5-O6 -92°; N4-C5-O6-C7 -69°; C5-O6-C7-O8 3°; O6-C7-C9-N10 -136° | 0.42 |
| 3 | C1-C2-N4-C5 175°; C2-N4-C5-O6 -85°; N4-C5-O6-C7 -67°; C5-O6-C7-O8 -2°; O6-C7-C9-N10 15° | 0.76 |
| 4 | C1-C2-N4-C5 174°; C2-N4-C5-O6 -87°; N4-C5-O6-C7 -67°; C5-O6-C7-O8 0°; O6-C7-C9-N10 27° | 1.66 |
| 5 | C1-C2-N4-C5 -15°; C2-N4-C5-O6 -75°; N4-C5-O6-C7 169°; C5-O6-C7-O8 3°; O6-C7-C9-N10 -170° | 3.40 |

**N[C@H]1CCC[C@](/C=N/O)(OC(F)(F)F)C1**

| conformer | shape | ΔE (kcal/mol) |
| --- | --- | --- |
| 1 | H16-N1-C2-C3 178°; C5-C6-C7-N8 109°; C7-N8-O9-H26 -179°; C5-C6-O10-C11 -176°; C6-O10-C11-F12 -166°; N1 on C2 equatorial; C7 on C6 equatorial; O10 on C6 axial | 0.00 |
| 2 | H16-N1-C2-C3 59°; C5-C6-C7-N8 16°; C7-N8-O9-H26 179°; C5-C6-O10-C11 56°; C6-O10-C11-F12 164°; N1 on C2 equatorial; C7 on C6 equatorial; O10 on C6 axial | 0.11 |
| 3 | H16-N1-C2-C3 -65°; C5-C6-C7-N8 120°; C7-N8-O9-H26 -179°; C5-C6-O10-C11 168°; C6-O10-C11-F12 54°; N1 on C2 equatorial; C7 on C6 equatorial; O10 on C6 axial | 0.65 |
| 4 | H16-N1-C2-C3 -56°; C5-C6-C7-N8 124°; C7-N8-O9-H26 -179°; C5-C6-O10-C11 87°; C6-O10-C11-F12 -169°; N1 on C2 equatorial; C7 on C6 equatorial; O10 on C6 axial | 1.74 |
| 5 | H16-N1-C2-C3 -50°; C5-C6-C7-N8 3°; C7-N8-O9-H26 178°; C5-C6-O10-C11 50°; C6-O10-C11-F12 46°; N1 on C2 axial; C7 on C6 axial; O10 on C6 equatorial | 2.25 |

**N[C@H]1CCC[C@](/C=N\O)(OC(F)(F)F)C1**

| conformer | shape | ΔE (kcal/mol) |
| --- | --- | --- |
| 1 | H16-N1-C2-C3 177°; C5-C6-C7-N8 -173°; C7-N8-O9-H26 179°; C5-C6-O10-C11 56°; C6-O10-C11-F12 39°; N1 on C2 equatorial; C7 on C6 equatorial; O10 on C6 axial | 0.00 |
| 2 | H16-N1-C2-C3 -66°; C5-C6-C7-N8 -66°; C7-N8-O9-H26 -179°; C5-C6-O10-C11 -175°; C6-O10-C11-F12 -160°; N1 on C2 equatorial; C7 on C6 equatorial; O10 on C6 axial | 0.34 |
| 3 | H16-N1-C2-C3 176°; C5-C6-C7-N8 -56°; C7-N8-O9-H26 -177°; C5-C6-O10-C11 163°; C6-O10-C11-F12 39°; N1 on C2 equatorial; C7 on C6 equatorial; O10 on C6 axial | 0.82 |
| 4 | H16-N1-C2-C3 -65°; C5-C6-C7-N8 3°; C7-N8-O9-H26 -179°; C5-C6-O10-C11 84°; C6-O10-C11-F12 81°; N1 on C2 equatorial; C7 on C6 equatorial; O10 on C6 axial | 1.65 |
| 5 | H16-N1-C2-C3 60°; C5-C6-C7-N8 122°; C7-N8-O9-H26 178°; C5-C6-O10-C11 159°; C6-O10-C11-F12 159°; N1 on C2 equatorial; C7 on C6 equatorial; O10 on C6 axial | 1.85 |

**N[C@H]1CCC[C@@](/C=N/O)(OC(F)(F)F)C1**

| conformer | shape | ΔE (kcal/mol) |
| --- | --- | --- |
| 1 | H16-N1-C2-C3 -65°; C5-C6-C7-N8 -121°; C7-N8-O9-H26 179°; C5-C6-O10-C11 169°; C6-O10-C11-F12 46°; N1 on C2 equatorial; C7 on C6 axial; O10 on C6 equatorial | 0.00 |
| 2 | H16-N1-C2-C3 61°; C5-C6-C7-N8 -122°; C7-N8-O9-H26 178°; C5-C6-O10-C11 168°; C6-O10-C11-F12 -77°; N1 on C2 equatorial; C7 on C6 axial; O10 on C6 equatorial | 0.07 |
| 3 | H16-N1-C2-C3 178°; C5-C6-C7-N8 -131°; C7-N8-O9-H26 179°; C5-C6-O10-C11 -161°; C6-O10-C11-F12 73°; N1 on C2 equatorial; C7 on C6 axial; O10 on C6 equatorial | 0.09 |
| 4 | H16-N1-C2-C3 177°; C5-C6-C7-N8 -4°; C7-N8-O9-H26 -179°; C5-C6-O10-C11 -51°; C6-O10-C11-F12 76°; N1 on C2 equatorial; C7 on C6 axial; O10 on C6 equatorial | 0.21 |
| 5 | H16-N1-C2-C3 177°; C5-C6-C7-N8 -127°; C7-N8-O9-H26 180°; C5-C6-O10-C11 35°; C6-O10-C11-F12 49°; N1 on C2 equatorial; C7 on C6 axial; O10 on C6 equatorial | 1.32 |